Molecules in contact (calculated, isolated molecules, best geometry found, against the relaxed molecules far apart, machine-learned potential, ±0.1 kcal/mol)

pair                                                   energy gained on contact (kcal/mol)
C#CC[C@@H]1CO1 with water (O)                          6.5
methanol (CO) with furan (c1ccoc1)                     3.5
CCP(C)C with methanol (CO)                             5.3
N#CCC(=O)F with acetone (CC(C)=O)                      8.2
O=C(O)CCCl with pyrrole (c1cc[nH]c1)                   7.6
2-hydroxypyridine (Oc1ccccn1) with hydroxylamine (NO)  15.2